# Computed vibrations (isolated molecules, harmonic)

## O[C@H](C1CNCNC1)[C@]12CC[C@H]1C[C@H](Br)C2, C12H21BrN2O

Frequencies (harmonic, cm-1): 38, 49, 80, 105, 115, 132, 188, 205, 234, 239, 254, 254, 275, 290, 355, 383, 409, 443, 470, 472, 492, 580, 609, 695, 711, 746, 763, 783, 792, 831, 856, 887, 890, 899, 921, 934, 945, 974, 976, 993, 1003, 1020, 1042, 1054, 1066, 1109, 1131, 1137, 1140, 1158, 1163, 1168, 1180, 1184, 1217, 1218, 1237, 1257, 1261, 1272, 1291, 1297, 1304, 1316, 1317, 1326, 1347, 1352, 1355, 1362, 1371, 1393, 1395, 1408, 1432, 1472, 1482, 1483, 1484, 1491, 1494, 1498, 1503, 1506, 2952, 3002, 3010, 3030, 3040, 3042, 3048, 3052, 3060, 3068, 3092, 3101, 3102, 3104, 3115, 3116, 3122, 3143, 3500, 3503, 3854
Zero-point energy: 8.928 eV
Entropy at 298.15 K (vibrations below 60 cm^-1 counted as 60): 522.9 J/(mol K)
Rotational constants (GHz): 0.687, 0.197, 0.172

## O[C@H](C1CNCNC1)[C@]12CC[C@H]1C[C@@H](Br)C2, C12H21BrN2O

Frequencies (harmonic, cm-1): 32, 56, 79, 105, 122, 142, 186, 220, 235, 254, 286, 307, 338, 370, 395, 418, 424, 467, 473, 490, 572, 653, 668, 727, 747, 758, 778, 794, 817, 850, 872, 889, 894, 903, 934, 943, 960, 974, 985, 988, 1008, 1013, 1034, 1057, 1073, 1100, 1114, 1118, 1133, 1151, 1163, 1167, 1198, 1208, 1218, 1226, 1234, 1263, 1266, 1273, 1279, 1286, 1288, 1320, 1332, 1334, 1348, 1351, 1354, 1359, 1375, 1391, 1394, 1423, 1464, 1469, 1489, 1490, 1495, 1497, 1505, 1506, 1516, 1521, 2907, 2959, 2975, 3023, 3042, 3048, 3059, 3063, 3069, 3073, 3082, 3092, 3106, 3114, 3114, 3121, 3130, 3144, 3516, 3521, 3542
Zero-point energy: 8.965 eV
Entropy at 298.15 K (vibrations below 60 cm^-1 counted as 60): 510.3 J/(mol K)
Rotational constants (GHz): 0.908, 0.187, 0.172

## O[C@H](C1CNCNC1)[C@]12CC[C@@H]1C[C@@H](Br)C2, C12H21BrN2O

Frequencies (harmonic, cm-1): 48, 67, 101, 123, 169, 189, 193, 238, 268, 298, 308, 324, 354, 394, 404, 424, 436, 474, 497, 555, 569, 590, 658, 676, 723, 758, 784, 812, 818, 848, 863, 885, 899, 906, 918, 923, 938, 960, 981, 984, 988, 1012, 1032, 1069, 1077, 1096, 1106, 1134, 1136, 1142, 1160, 1166, 1188, 1195, 1209, 1224, 1233, 1240, 1254, 1254, 1269, 1279, 1295, 1306, 1318, 1338, 1346, 1352, 1359, 1386, 1392, 1409, 1425, 1465, 1466, 1486, 1487, 1492, 1498, 1508, 1508, 1516, 1520, 1522, 2955, 2964, 2974, 2976, 3021, 3058, 3071, 3076, 3078, 3090, 3092, 3106, 3115, 3117, 3128, 3132, 3159, 3174, 3505, 3522, 3522
Zero-point energy: 8.992 eV
Entropy at 298.15 K (vibrations below 60 cm^-1 counted as 60): 495.5 J/(mol K)
Rotational constants (GHz): 0.847, 0.218, 0.200

## O[C@H]([C@H]1CNc2ccncc21)N1CC[C@H]2COS[C@@H]2C1, C14H19N3O2S

Frequencies (harmonic, cm-1): 23, 32, 53, 83, 103, 138, 152, 174, 193, 218, 244, 252, 296, 301, 307, 329, 342, 390, 411, 445, 465, 492, 508, 527, 532, 570, 589, 600, 654, 689, 702, 737, 766, 797, 821, 830, 838, 874, 899, 938, 949, 974, 982, 989, 993, 1008, 1022, 1030, 1039, 1055, 1078, 1084, 1101, 1120, 1135, 1144, 1169, 1177, 1186, 1195, 1205, 1220, 1229, 1237, 1251, 1270, 1286, 1298, 1303, 1308, 1316, 1327, 1337, 1346, 1365, 1366, 1374, 1391, 1402, 1414, 1420, 1449, 1456, 1464, 1491, 1502, 1510, 1512, 1514, 1532, 1627, 1656, 2943, 2974, 2997, 3007, 3016, 3019, 3039, 3046, 3055, 3074, 3090, 3110, 3116, 3136, 3167, 3195, 3199, 3609, 3838
Zero-point energy: 8.912 eV
Entropy at 298.15 K (vibrations below 60 cm^-1 counted as 60): 553.4 J/(mol K)
Rotational constants (GHz): 0.641, 0.165, 0.147